**Enthalpies of isomers (computed, gas phase, 298.15 K, from a machine-learned potential, ±0.2 kcal/mol)**

C7H9N

isomer,ΔH relative to the lowest isomer listed (kcal/mol)
C[C@@H]1C[C@@H]1/C=C\C#N,0.0
C[C@@H]1C[C@@H]1/C=C/C#N,0.4
C[C@@H]1C[C@H]1/C=C/C#N,0.8
C[C@@H]1C[C@H]1/C=C\C#N,1.2

C9H11N3

isomer,ΔH relative to the lowest isomer listed (kcal/mol)
c1cnc2c(n1)N[C@@H]1CCC[C@H]21,0.0
c1cnc2c(n1)N[C@@H]1CCC[C@@H]21,13.7

C15H18N2O3S

isomer,ΔH relative to the lowest isomer listed (kcal/mol)
O=C(Nc1cccc2c1CCN2)[C@@]12CCSC[C@@H]1OCO2,0.0
O=C(Nc1cccc2c1CCN2)[C@@]12CCSC[C@H]1OCO2,3.3

C5H5F3O2

isomer,ΔH relative to the lowest isomer listed (kcal/mol)
O=C(O)/C=C/CC(F)(F)F,0.0
O=C(O)/C=C\CC(F)(F)F,0.4